Computed effects of one substituent (gas phase, 298.15 K, machine-learned potential, ±2 kJ/mol)

Bond dissociation enthalpy:

substituent: molecule; product; bond dissociation enthalpy (kJ/mol)
- cyclopropyl: CC(=O)CC(=O)NCC1CC1; CC(=O)[CH]C(=O)NCC1CC1 + [H]; 380
- amino: CC(=O)CC(=O)NCN; CC(=O)[CH]C(=O)NCN + [H]; 380
- H: CNC(=O)CC(C)=O; CNC(=O)[CH]C(C)=O + [H]; 380
- tert-butyl: CC(=O)CC(=O)NCC(C)(C)C; CC(=O)[CH]C(=O)NCC(C)(C)C + [H]; 380
- chloro: CC(=O)CC(=O)NCCl; CC(=O)[CH]C(=O)NCCl + [H]; 380
- vinyl: C=CCNC(=O)CC(C)=O; C=CCNC(=O)[CH]C(C)=O + [H]; 381
- methoxy: COCNC(=O)CC(C)=O; COCNC(=O)[CH]C(C)=O + [H]; 381
- 2-hydroxyethyl: CC(=O)CC(=O)NCCCO; CC(=O)[CH]C(=O)NCCCO + [H]; 381
- carbamoyl: CC(=O)CC(=O)NCC(N)=O; CC(=O)[CH]C(=O)NCC(N)=O + [H]; 381
- ethynyl: C#CCNC(=O)CC(C)=O; C#CCNC(=O)[CH]C(C)=O + [H]; 381
- 4-cyanophenyl: CC(=O)CC(=O)NCc1ccc(C#N)cc1; CC(=O)[CH]C(=O)NCc1ccc(C#N)cc1 + [H]; 381
- hydroxymethyl: CC(=O)CC(=O)NCCO; CC(=O)[CH]C(=O)NCCO + [H]; 381
- 2-thienyl: CC(=O)CC(=O)NCc1cccs1; CC(=O)[CH]C(=O)NCc1cccs1 + [H]; 381
- bromo: CC(=O)CC(=O)NCBr; CC(=O)[CH]C(=O)NCBr + [H]; 381
- hydroxy: CC(=O)CC(=O)NCO; CC(=O)[CH]C(=O)NCO + [H]; 381
- fluoro: CC(=O)CC(=O)NCF; CC(=O)[CH]C(=O)NCF + [H]; 382
- methoxycarbonyl: COC(=O)CNC(=O)CC(C)=O; COC(=O)CNC(=O)[CH]C(C)=O + [H]; 382
- trifluoromethyl: CC(=O)CC(=O)NCC(F)(F)F; CC(=O)[CH]C(=O)NCC(F)(F)F + [H]; 382
- cyano: CC(=O)CC(=O)NCC#N; CC(=O)[CH]C(=O)NCC#N + [H]; 382
- acetyl: CC(=O)CNC(=O)CC(C)=O; CC(=O)[CH]C(=O)NCC(C)=O + [H]; 383

Loss of carbon dioxide:

substituent: molecule; product; reaction enthalpy (kJ/mol)
- cyano: N#CCC(C(=O)O)C(=O)O; N#CCCC(=O)O + O=C=O; -47
- cyanomethyl: N#CCCC(C(=O)O)C(=O)O; N#CCCCC(=O)O + O=C=O; -45
- fluoro: O=C(O)C(CF)C(=O)O; O=C(O)CCF + O=C=O; -45
- H: CC(C(=O)O)C(=O)O; CCC(=O)O + O=C=O; -43
- tert-butyl: CC(C)(C)CC(C(=O)O)C(=O)O; CC(C)(C)CCC(=O)O + O=C=O; -42
- hydroxy: O=C(O)C(CO)C(=O)O; O=C(O)CCO + O=C=O; -41
- vinyl: C=CCC(C(=O)O)C(=O)O; C=CCCC(=O)O + O=C=O; -39
- trimethylsilyl: C[Si](C)(C)CC(C(=O)O)C(=O)O; C[Si](C)(C)CCC(=O)O + O=C=O; -38
- phenyl: O=C(O)C(Cc1ccccc1)C(=O)O; O=C(O)CCc1ccccc1 + O=C=O; -37